Vibrations (calculated, isolated molecules, harmonic)

**CC[C@H]1CC[C@H](C(=O)O[C@H]2N[C@H]3[C@@H](CSC[C@@H]3S(N)(=O)=O)N2)CO1, C14H25N3O5S2**

Harmonic vibrations (cm^-1): 11, 15, 25, 41, 63, 73, 85, 91, 117, 132, 155, 173, 179, 197, 217, 227, 236, 245, 256, 272, 288, 303, 320, 332, 346, 376, 403, 407, 429, 438, 470, 485, 497, 516, 531, 550, 562, 596, 622, 657, 684, 715, 731, 773, 774, 787, 815, 826, 833, 836, 858, 864, 889, 914, 916, 938, 964, 979, 985, 1021, 1030, 1038, 1046, 1058, 1068, 1088, 1091, 1105, 1122, 1138, 1141, 1151, 1157, 1164, 1167, 1184, 1188, 1192, 1205, 1207, 1230, 1238, 1259, 1262, 1282, 1283, 1307, 1313, 1321, 1324, 1334, 1346, 1348, 1351, 1366, 1385, 1390, 1397, 1405, 1407, 1416, 1419, 1421, 1426, 1453, 1473, 1478, 1483, 1484, 1496, 1500, 1509, 1510, 1518, 1576, 1796, 2948, 2974, 3016, 3029, 3030, 3040, 3042, 3042, 3045, 3050, 3058, 3079, 3087, 3094, 3100, 3115, 3117, 3124, 3125, 3129, 3130, 3508, 3513, 3530, 3634
Zero-point energy: 1080.5 kJ/mol
Entropy at 298.15 K (vibrations below 60 cm^-1 counted as 60): 678.3 J/(mol K)
Rotational constants (GHz): 0.404, 0.082, 0.074

**CC[C@H]1CC[C@H](C(=O)O[C@@H]2N[C@H]3[C@@H](CSC[C@H]3S(N)(=O)=O)N2)CO1, C14H25N3O5S2**

Harmonic vibrations (cm^-1): 26, 27, 35, 54, 70, 88, 98, 106, 109, 136, 150, 169, 194, 207, 216, 236, 241, 255, 261, 267, 294, 308, 330, 372, 384, 390, 407, 434, 440, 464, 472, 474, 492, 510, 521, 550, 568, 599, 606, 658, 683, 707, 739, 741, 767, 776, 803, 816, 834, 860, 865, 888, 893, 909, 914, 942, 953, 972, 980, 989, 1006, 1025, 1037, 1045, 1059, 1071, 1093, 1094, 1106, 1133, 1138, 1147, 1149, 1158, 1163, 1182, 1190, 1194, 1212, 1216, 1242, 1254, 1260, 1268, 1287, 1290, 1310, 1312, 1321, 1331, 1333, 1338, 1362, 1367, 1373, 1383, 1385, 1394, 1400, 1412, 1414, 1421, 1425, 1428, 1449, 1465, 1478, 1478, 1487, 1497, 1500, 1504, 1513, 1517, 1595, 1768, 2956, 3022, 3027, 3028, 3031, 3035, 3040, 3043, 3045, 3061, 3072, 3075, 3077, 3085, 3106, 3111, 3118, 3119, 3127, 3133, 3142, 3474, 3543, 3582, 3636
Zero-point energy: 1082.2 kJ/mol
Entropy at 298.15 K (vibrations below 60 cm^-1 counted as 60): 667.1 J/(mol K)
Rotational constants (GHz): 0.335, 0.127, 0.121

**CC[C@H]1CC[C@H](C(C)=O)C[C@H]1O[C@H](C)[C@@H](C)c1nccnc1N, C18H29N3O2**

Harmonic vibrations (cm^-1): 28, 33, 54, 62, 65, 76, 85, 107, 120, 132, 155, 162, 165, 199, 205, 221, 239, 242, 244, 263, 277, 286, 310, 317, 358, 366, 383, 395, 442, 450, 477, 495, 518, 529, 545, 570, 583, 593, 608, 612, 641, 674, 682, 766, 780, 790, 819, 832, 846, 853, 867, 896, 914, 919, 937, 950, 971, 982, 995, 1010, 1015, 1024, 1042, 1053, 1062, 1067, 1074, 1083, 1100, 1108, 1122, 1129, 1131, 1161, 1176, 1185, 1212, 1227, 1236, 1239, 1264, 1274, 1285, 1298, 1302, 1315, 1322, 1336, 1344, 1349, 1351, 1357, 1376, 1380, 1382, 1395, 1398, 1403, 1406, 1407, 1414, 1419, 1430, 1465, 1469, 1482, 1489, 1492, 1494, 1496, 1497, 1502, 1505, 1509, 1511, 1516, 1520, 1593, 1617, 1668, 1746, 2975, 2990, 3019, 3022, 3026, 3027, 3034, 3037, 3039, 3043, 3048, 3061, 3074, 3076, 3080, 3084, 3092, 3109, 3112, 3118, 3118, 3120, 3127, 3152, 3165, 3178, 3200, 3531, 3651
Zero-point energy: 1200.0 kJ/mol
Entropy at 298.15 K (vibrations below 60 cm^-1 counted as 60): 672.0 J/(mol K)
Rotational constants (GHz): 0.380, 0.175, 0.132

**CC[C@H]1CC[C@H](C(C)=O)C[C@H]1O[C@@H](C)[C@H](C)c1nccnc1N, C18H29N3O2**

Harmonic vibrations (cm^-1): 20, 24, 33, 51, 62, 73, 83, 102, 103, 107, 146, 161, 180, 191, 214, 219, 227, 241, 247, 268, 275, 290, 303, 332, 338, 365, 412, 423, 442, 458, 471, 498, 507, 535, 544, 561, 574, 600, 600, 613, 647, 659, 697, 712, 768, 784, 823, 838, 850, 857, 884, 907, 911, 922, 939, 948, 974, 977, 986, 1001, 1007, 1030, 1051, 1052, 1063, 1071, 1073, 1085, 1091, 1112, 1121, 1125, 1146, 1160, 1171, 1181, 1200, 1216, 1237, 1238, 1246, 1268, 1277, 1296, 1308, 1315, 1328, 1335, 1348, 1349, 1354, 1370, 1378, 1381, 1383, 1389, 1395, 1406, 1415, 1415, 1416, 1419, 1424, 1464, 1475, 1479, 1486, 1488, 1492, 1496, 1497, 1502, 1504, 1506, 1507, 1511, 1514, 1591, 1614, 1662, 1765, 2985, 2996, 3011, 3022, 3027, 3029, 3035, 3036, 3040, 3041, 3045, 3053, 3058, 3072, 3080, 3082, 3109, 3111, 3114, 3114, 3116, 3122, 3127, 3146, 3161, 3178, 3201, 3496, 3648
Zero-point energy: 1198.8 kJ/mol
Entropy at 298.15 K (vibrations below 60 cm^-1 counted as 60): 676.0 J/(mol K)
Rotational constants (GHz): 0.321, 0.200, 0.150